Calculated proton affinities of CC(C)CC=CC(=O)CC(=O)O (gas phase, 298.15 K, ±2 kJ/mol)

| ion formed | atom | proton affinity (kJ/mol) |
| --- | --- | --- |
| CC(C)CC=CC(=[OH+])CC(=O)O | O | 880 |